## Geometry, calculated (isolated molecules, Å, at the energy minimum)

### CS/C=C(/O)CCC(=O)O, C6H10O3S

20
CS/C=C(/O)CCC(=O)O
C -0.49 -3.81 0.24
S 0.52 -2.46 -0.42
C 0.45 -1.35 0.92
C -0.04 -0.10 0.84
O 0.03 0.70 1.94
C -0.66 0.50 -0.39
C 0.24 1.46 -1.16
C 0.42 2.79 -0.50
O -0.00 3.11 0.58
O 1.11 3.64 -1.27
H -0.06 -4.17 1.18
H -0.47 -4.61 -0.49
H -1.51 -3.48 0.40
H 0.88 -1.66 1.86
H -0.16 1.61 1.67
H -1.58 1.02 -0.10
H -0.93 -0.32 -1.05
H 1.23 1.03 -1.31
H -0.16 1.64 -2.16
H 1.19 4.47 -0.78

Rotational constants (GHz): 2.680, 0.501, 0.449

### CS/C=C(\O)CCC(=O)O, C6H10O3S

20
CS/C=C(\O)CCC(=O)O
C 2.84 -1.01 -2.74
S 2.76 0.27 -1.46
C 1.51 -0.39 -0.42
C 0.27 0.13 -0.43
O -0.11 1.14 -1.25
C -0.84 -0.32 0.46
C -1.32 0.80 1.37
C -2.44 0.36 2.26
O -2.95 -0.73 2.26
O -2.84 1.34 3.09
H 3.13 -1.96 -2.29
H 3.60 -0.70 -3.45
H 1.88 -1.11 -3.24
H 1.75 -1.19 0.26
H 0.67 1.38 -1.77
H -1.67 -0.67 -0.15
H -0.50 -1.17 1.06
H -0.51 1.17 2.01
H -1.66 1.66 0.79
H -3.56 0.98 3.62

Rotational constants (GHz): 3.726, 0.374, 0.364

### CO[C@H]1CC[C@H](O)[C@H](/N=N/[C@]23CCCSCC[C@H]2NCC3)C1, C16H29N3O2S

51
CO[C@H]1CC[C@H](O)[C@H](/N=N/[C@]23CCCSCC[C@H]2NCC3)C1
C -1.18 -2.46 5.57
O -0.86 -2.17 4.23
C -1.66 -1.14 3.66
C -1.38 0.23 4.27
C 0.06 0.66 4.00
C 0.35 0.69 2.51
O -0.49 1.68 1.93
C 0.08 -0.70 1.93
N 0.37 -0.88 0.49
N 0.52 0.17 -0.14
C 0.78 0.02 -1.60
C 1.99 0.94 -1.81
C 2.79 0.82 -3.10
C 2.01 1.06 -4.38
S 1.24 2.70 -4.45
C -0.48 2.30 -4.09
C -0.85 1.89 -2.67
C -0.59 0.44 -2.25
N -0.77 -0.53 -3.33
C -0.35 -1.80 -2.73
C 0.97 -1.42 -2.08
C -1.36 -1.14 2.17
H -2.24 -2.67 5.68
H -0.91 -1.64 6.24
H -0.61 -3.34 5.84
H -2.72 -1.40 3.81
H -1.58 0.23 5.34
H -2.06 0.95 3.81
H 0.24 1.66 4.40
H 0.75 -0.02 4.48
H 1.40 0.94 2.34
H -0.26 1.68 1.00
H 0.74 -1.41 2.43
H 2.68 0.74 -0.98
H 1.67 1.98 -1.68
H 3.60 1.55 -3.05
H 3.27 -0.16 -3.16
H 2.68 0.99 -5.24
H 1.21 0.33 -4.51
H -1.01 3.23 -4.33
H -0.81 1.55 -4.80
H -1.92 2.05 -2.57
H -0.37 2.56 -1.95
H -1.32 0.24 -1.45
H -1.73 -0.56 -3.63
H -0.25 -2.58 -3.49
H -1.06 -2.15 -1.96
H 1.25 -2.08 -1.27
H 1.75 -1.45 -2.84
H -2.03 -0.44 1.67
H -1.52 -2.13 1.76

Rotational constants (GHz): 0.621, 0.118, 0.113

### CO[C@H]1CC[C@H](O)[C@H](/N=N/[C@@]23CCCSCC[C@@H]2NCC3)C1, C16H29N3O2S

51
CO[C@H]1CC[C@H](O)[C@H](/N=N/[C@@]23CCCSCC[C@@H]2NCC3)C1
C 1.12 -0.42 -4.72
O 1.69 0.78 -4.28
C 2.74 0.60 -3.33
C 3.38 1.96 -3.13
C 2.42 2.94 -2.47
C 1.89 2.40 -1.16
O 2.98 2.32 -0.25
C 1.25 1.03 -1.36
N 0.89 0.51 -0.03
N -0.20 -0.06 -0.00
C -0.58 -0.55 1.34
C -1.39 0.59 1.94
C -2.11 0.27 3.25
C -3.57 0.70 3.25
S -4.51 0.09 1.82
C -3.91 -1.61 1.64
C -2.79 -1.85 0.62
C -1.33 -1.88 1.12
N -1.18 -2.60 2.38
C 0.06 -2.16 3.05
C 0.60 -1.00 2.21
C 2.23 0.05 -2.00
H 1.89 -1.13 -5.05
H 0.51 -0.90 -3.95
H 0.48 -0.18 -5.57
H 3.47 -0.10 -3.75
H 4.26 1.84 -2.51
H 3.70 2.35 -4.10
H 2.91 3.89 -2.28
H 1.57 3.13 -3.13
H 1.13 3.08 -0.75
H 2.67 1.81 0.51
H 0.35 1.12 -1.97
H -0.70 1.43 2.08
H -2.12 0.91 1.20
H -1.61 0.75 4.10
H -2.09 -0.80 3.44
H -3.66 1.79 3.18
H -4.06 0.39 4.17
H -3.65 -2.02 2.61
H -4.80 -2.15 1.30
H -2.97 -2.83 0.18
H -2.86 -1.13 -0.20
H -0.77 -2.37 0.31
H -1.18 -3.60 2.23
H -0.17 -1.84 4.07
H 0.79 -2.97 3.12
H 1.01 -0.19 2.81
H 1.40 -1.35 1.55
H 3.09 -0.09 -1.34
H 1.74 -0.91 -2.13

Rotational constants (GHz): 0.462, 0.123, 0.121

### N#CC[C@H]([SiH3])CO, C4H9NOSi

16
N#CC[C@H]([SiH3])CO
N 2.71 -2.12 0.00
C 1.92 -1.40 0.45
C 0.91 -0.48 0.96
C 0.32 0.39 -0.16
Si -0.85 1.69 0.57
C -0.38 -0.46 -1.21
O -1.53 -1.02 -0.59
H 1.37 0.14 1.73
H 0.12 -1.06 1.43
H 1.13 0.93 -0.65
H -0.04 2.73 1.22
H -1.73 1.08 1.58
H -1.66 2.29 -0.51
H -0.67 0.17 -2.06
H 0.29 -1.24 -1.57
H -1.93 -1.65 -1.19

Rotational constants (GHz): 3.327, 1.347, 1.076

### O=C(/C=C/[C@H](O)Oc1ccccc1)C1CC1, C13H14O3

30
O=C(/C=C/[C@H](O)Oc1ccccc1)C1CC1
O 2.04 -1.96 -2.14
C 2.56 -1.23 -1.31
C 1.77 -0.24 -0.53
C 0.44 -0.18 -0.66
C -0.43 0.78 0.09
O 0.22 1.44 1.13
O -1.53 0.02 0.54
C -2.67 0.69 0.91
C -2.74 2.07 1.09
C -3.96 2.64 1.45
C -5.09 1.85 1.64
C -4.99 0.47 1.47
C -3.79 -0.11 1.11
C 4.01 -1.30 -1.03
C 4.91 -1.65 -2.20
C 4.66 -2.66 -1.14
H 2.29 0.42 0.14
H -0.06 -0.85 -1.35
H -0.78 1.57 -0.58
H 0.52 0.77 1.75
H -1.87 2.69 0.99
H -4.02 3.71 1.59
H -6.03 2.30 1.92
H -5.86 -0.15 1.62
H -3.70 -1.17 0.97
H 4.40 -0.62 -0.29
H 5.88 -1.17 -2.23
H 4.41 -1.78 -3.14
H 3.99 -3.47 -1.39
H 5.44 -2.88 -0.44

Rotational constants (GHz): 2.148, 0.167, 0.160